**Electron affinities of radicals (computed, isolated molecules, 298.15 K, ±2 kJ/mol)**

| radical | anion | electron affinity (kJ/mol) |
| --- | --- | --- |
| [O]C(=O)COc1cccc(C(F)(F)F)c1 | O=C([O-])COc1cccc(C(F)(F)F)c1 | 397 |
| O=C(O)[CH]Oc1cccc(C(F)(F)F)c1 | O=C(O)[CH-]Oc1cccc(C(F)(F)F)c1 | 207 |
| COc1coc(C[O])n1 | COc1coc(C[O-])n1 | 221 |
| C=Cc1cc(B([O])O)no1 | C=Cc1cc(B([O-])O)no1 | 339 |
| CP(C)C([O])C(O)CO | CP(C)C([O-])C(O)CO | 267 |
| CP(C)C(O)C([O])CO | CP(C)C(O)C([O-])CO | 317 |